Reaction thermochemistry, computed (isolated molecules, 298.15 K, ±0.019 to 0.04 eV)

reaction	type	ΔH (eV)	ΔG (eV)
CC(=O)C1C=CCCC1C1CCC1 + bromine, BrBr = CC(=O)C1C(Br)C(Br)CCC1C1CCC1	addition of bromine to the C=C bond	-1.236	-0.708
CC(=O)C1C=CCCC1C1CCC1 + hydrogen, [H][H] = CC(O)C1C=CCCC1C1CCC1	hydrogenation of the C=O bond	-0.553	-0.147
CN(C)c1cccc(C=CCC(F)(F)F)c1 + chlorine, ClCl = CN(CCl)c1cccc(C=CCC(F)(F)F)c1 + hydrogen chloride, Cl	chlorination of a saturated carbon	-1.433	-1.400
CN(C)c1cccc(C=CCC(F)(F)F)c1 + methane, C = C=Cc1cccc(N(C)C)c1 + CCC(F)(F)F	exchange of groups with methane	0.174	0.058
CC(=O)c1cccc(NCBr)c1 + chlorine, ClCl = CC(=O)c1cccc(NC(Cl)Br)c1 + hydrogen chloride, Cl	chlorination of a saturated carbon	-1.070	-1.042
CC(=O)c1cccc(NCBr)c1 + hydrogen cyanide, C#N = CC(O)(C#N)c1cccc(NCBr)c1	addition of hydrogen cyanide to the carbonyl group	-0.355	0.149
CS(=O)(=O)c1cnc(CN)cn1 + chlorine, ClCl = NCc1cnc(S(=O)(=O)CCl)cn1 + hydrogen chloride, Cl	chlorination of a saturated carbon	-1.006	-0.975
CS(=O)(=O)c1cnc(CN)cn1 + chlorine, ClCl = CS(=O)(=O)c1cnc(C(N)Cl)cn1 + hydrogen chloride, Cl	chlorination of a saturated carbon	-1.455	-1.411
O=Cc1ccc(OO)cc1 + hydrogen, [H][H] = O=Cc1ccc(O)cc1 + water, O	reduction of the hydroperoxide with hydrogen	-3.463	-3.533
O=Cc1ccc(OO)cc1 + hydrogen cyanide, C#N = N#CC(O)c1ccc(OO)cc1	addition of hydrogen cyanide to the carbonyl group	-0.361	0.107
N#Cn1nccc1NN + nitric acid, O[N+](=O)[O-] = N#Cn1nc([N+](=O)[O-])cc1NN + water, O	nitration of the aromatic ring with nitric acid	-1.012	-0.959
N#Cn1nccc1NN + nitric acid, O[N+](=O)[O-] = N#Cn1ncc([N+](=O)[O-])c1NN + water, O	nitration of the aromatic ring with nitric acid	-1.241	-1.171
C=CC[SiH2]C + water, O = C[SiH2]CC(C)O	addition of water to the C=C bond	-0.500	-0.007
C=CC[SiH2]C + methane, C = ethylene, C=C + CC[SiH2]C	exchange of groups with methane	0.300	0.265
CCC1C=C1Cl + water, O = CCC1CC1(O)Cl	addition of water to the C=C bond	-1.616	-1.100
CCC1C=C1Cl + water, O = CCC1C(O)C1Cl	addition of water to the C=C bond	-1.471	-0.961
COCC=CNC(C)=O + chlorine, ClCl = COCC=CNC(=O)CCl + hydrogen chloride, Cl	chlorination of a saturated carbon	-1.157	-1.128
COCC=CNC(C)=O + hydrogen, [H][H] = COCCCNC(C)=O	hydrogenation of the C=C bond	-1.128	-0.768
NC(=O)COc1cccc(C(=O)O)c1 = NC(=O)COc1ccccc1 + carbon dioxide, O=C=O	loss of carbon dioxide	-0.178	-0.633
NC(=O)COc1cccc(C(=O)O)c1 + methane, C = acetamide, CC(N)=O + COc1cccc(C(=O)O)c1	exchange of groups with methane	0.180	0.036
C=CCCC(C)Cc1ccccc1 + chlorine, ClCl = C=CCCC(C)Cc1ccc(Cl)cc1 + hydrogen chloride, Cl	chlorination of the aromatic ring	-1.264	-1.255
C=CCCC(C)Cc1ccccc1 + nitric acid, O[N+](=O)[O-] = C=CCCC(C)Cc1ccc([N+](=O)[O-])cc1 + water, O	nitration of the aromatic ring with nitric acid	-1.349	-1.282
O=[N+]([O-])C1NCCCO1 + 3 hydrogen, [H][H] = NC1NCCCO1 + 2 water, O	reduction of the nitro group with hydrogen	-4.872	-4.713
O=[N+]([O-])C1NCCCO1 + chlorine, ClCl = O=[N+]([O-])C1NCCC(Cl)O1 + hydrogen chloride, Cl	chlorination of a saturated carbon	-1.396	-1.365